# Bond dissociation enthalpies (computed, gas phase, 298.15 K, ±0.4 kcal/mol)

## C[SiH2]CO

bond	radicals formed	bond dissociation enthalpy (kcal/mol)
C-Si	C[SiH2] + [CH2]O	80.1
C-O	[CH2][SiH2]C + [OH] (hydroxyl radical)	86.9
C-H	C[SiH2][CH]O + [H] (hydrogen atom)	90.0
C-Si	[CH3] (methyl radical) + OC[SiH2]	91.0
Si-H	C[SiH]CO + [H] (hydrogen atom)	93.6
O-H	C[SiH2]C[O] + [H] (hydrogen atom)	96.1
C-H	[CH2][SiH2]CO + [H] (hydrogen atom)	101.5

## C[SiH2]F

bond	radicals formed	bond dissociation enthalpy (kcal/mol)
C-Si	[CH3] (methyl radical) + F[SiH2]	94.5
Si-H	C[SiH]F + [H] (hydrogen atom)	95.2
C-H	[CH2][SiH2]F + [H] (hydrogen atom)	102.0
F-Si	C[SiH2] + [F] (fluorine atom)	155.9

## C[SiH2]N

bond	radicals formed	bond dissociation enthalpy (kcal/mol)
C-Si	[CH3] (methyl radical) + N[SiH2]	89.6
Si-H	C[SiH]N + [H] (hydrogen atom)	92.2
C-H	[CH2][SiH2]N + [H] (hydrogen atom)	101.1
N-Si	C[SiH2] + [NH2] (amino radical)	105.9
N-H	C[SiH2][NH] + [H] (hydrogen atom)	110.1

## C[SiH2]O

bond	radicals formed	bond dissociation enthalpy (kcal/mol)
C-Si	[CH3] (methyl radical) + O[SiH2]	92.2
Si-H	C[SiH]O + [H] (hydrogen atom)	93.4
C-H	[CH2][SiH2]O + [H] (hydrogen atom)	101.3
O-H	C[SiH2][O] + [H] (hydrogen atom)	118.8
O-Si	C[SiH2] + [OH] (hydroxyl radical)	127.3

## C[SiH2]OC(C)=O

bond	radicals formed	bond dissociation enthalpy (kcal/mol)
C-C	C[SiH2]O[C]=O + [CH3] (methyl radical)	93.7
C-Si	[CH3] (methyl radical) + CC(=O)O[SiH2]	93.7
Si-H	C[SiH]OC(C)=O + [H] (hydrogen atom)	94.7
C-H	[CH2]C(=O)O[SiH2]C + [H] (hydrogen atom)	98.4
C-H	[CH2][SiH2]OC(C)=O + [H] (hydrogen atom)	101.6
C-O	C[SiH2][O] + C[C]=O (acetyl radical)	110.1
O-Si	C[SiH2] + CC([O])=O	118.5

## C[SiH2]OC(F)(F)F

bond	radicals formed	bond dissociation enthalpy (kcal/mol)
C-Si	[CH3] (methyl radical) + FC(F)(F)O[SiH2]	94.3
Si-H	C[SiH]OC(F)(F)F + [H] (hydrogen atom)	94.8
C-H	[CH2][SiH2]OC(F)(F)F + [H] (hydrogen atom)	102.1
C-O	C[SiH2][O] + F[C](F)F	116.6
C-F	C[SiH2]O[C](F)F + [F] (fluorine atom)	127.9
O-Si	C[SiH2] + [O]C(F)(F)F	129.9

## C[SiH2]S

bond	radicals formed	bond dissociation enthalpy (kcal/mol)
C-Si	[CH3] (methyl radical) + [SiH2]S	88.9
S-H	C[SiH2][S] + [H] (hydrogen atom)	89.3
S-Si	C[SiH2] + [SH] (sulfanyl radical)	91.0
Si-H	C[SiH]S + [H] (hydrogen atom)	91.2
C-H	[CH2][SiH2]S + [H] (hydrogen atom)	101.3

## C[SiH2]S(C)(=O)=O

bond	radicals formed	bond dissociation enthalpy (kcal/mol)
C-S	C[SiH2][S](=O)=O + [CH3] (methyl radical)	63.6
S-Si	C[SiH2] + C[S](=O)=O	66.1
C-Si	[CH3] (methyl radical) + CS(=O)(=O)[SiH2]	91.7
Si-H	C[SiH]S(C)(=O)=O + [H] (hydrogen atom)	92.1
C-H	[CH2][SiH2]S(C)(=O)=O + [H] (hydrogen atom)	101.7
C-H	[CH2]S(=O)(=O)[SiH2]C + [H] (hydrogen atom)	104.1